## Electron affinities of radicals (computed, isolated molecules, 298.15 K, from a machine-learned potential, ±2 kJ/mol)

{"radical": "[C]#CCOC(=O)C(C)O", "anion": "[C-]#CCOC(=O)C(C)O", "electron_affinity_kj_per_mol": 338}
{"radical": "C#CCOC(=O)[C](C)O", "anion": "C#CCOC(=O)[C-](C)O", "electron_affinity_kj_per_mol": 123}
{"radical": "C#CCOC(=O)C(C)[O]", "anion": "C#CCOC(=O)C(C)[O-]", "electron_affinity_kj_per_mol": 252}
{"radical": "CC[CH]C(=O)COOC", "anion": "CC[CH-]C(=O)COOC", "electron_affinity_kj_per_mol": 178}
{"radical": "COC[CH]C(=O)Cc1cccs1", "anion": "COC[CH-]C(=O)Cc1cccs1", "electron_affinity_kj_per_mol": 222}
{"radical": "COCCC(=O)[CH]c1cccs1", "anion": "COCCC(=O)[CH-]c1cccs1", "electron_affinity_kj_per_mol": 199}
{"radical": "COC1CCCC(c2ccccc2)[N]1", "anion": "COC1CCCC(c2ccccc2)[N-]1", "electron_affinity_kj_per_mol": 142}
{"radical": "[O]C(=O)C1CN(C2CC2)CCO1", "anion": "O=C([O-])C1CN(C2CC2)CCO1", "electron_affinity_kj_per_mol": 346}
{"radical": "[CH2]C(=O)c1cccc(CS(C)(=O)=O)c1", "anion": "[CH2-]C(=O)c1cccc(CS(C)(=O)=O)c1", "electron_affinity_kj_per_mol": 235}
{"radical": "CC(=O)c1cccc([CH]S(C)(=O)=O)c1", "anion": "CC(=O)c1cccc([CH-]S(C)(=O)=O)c1", "electron_affinity_kj_per_mol": 251}
{"radical": "[CH2]C(=O)OC(C)S(C)(=O)=O", "anion": "[CH2-]C(=O)OC(C)S(C)(=O)=O", "electron_affinity_kj_per_mol": 248}
{"radical": "C[C](OC(C)=O)S(C)(=O)=O", "anion": "CC(=O)O[C-](C)S(C)(=O)=O", "electron_affinity_kj_per_mol": 207}
{"radical": "[CH2]S(=O)(=O)C(C)OC(C)=O", "anion": "[CH2-]S(=O)(=O)C(C)OC(C)=O", "electron_affinity_kj_per_mol": 240}
{"radical": "C=CC[N]C(=O)Nc1ccc(F)cc1", "anion": "C=CC[N-]C(=O)Nc1ccc(F)cc1", "electron_affinity_kj_per_mol": 284}
{"radical": "C=CCNC(=O)[N]c1ccc(F)cc1", "anion": "C=CCNC(=O)[N-]c1ccc(F)cc1", "electron_affinity_kj_per_mol": 257}